Electron affinities of radicals, calculated (isolated molecules, 298.15 K, ±0.02 eV)

radical: anion, electron affinity (eV)
- [NH]CCC(Cl)CN: [NH-]CCC(Cl)CN, 1.313
- [NH]CC(Cl)CCN: [NH-]CC(Cl)CCN, 1.449
- [NH]c1ccc(C(Cl)CC(=O)O)cc1: [NH-]c1ccc(C(Cl)CC(=O)O)cc1, 2.343
- Nc1ccc(C(Cl)CC([O])=O)cc1: Nc1ccc(C(Cl)CC(=O)[O-])cc1, 3.767